## Computed conformers (gas phase, atoms numbered as in the SMILES, hydrogens last, machine-learned potential, ±0.1 kcal/mol)

### CS(=O)(=O)c1cscc1O

| conformer | shape | ΔE (kcal/mol) |
| --- | --- | --- |
| 1 | C1-S2-C5-C6 91°; C8-C9-O10-H16 165°; hydrogen bond O10-H···O3 1.90 Å | 0.00 |
| 2 | C1-S2-C5-C6 121°; C8-C9-O10-H16 6° | 5.23 |

16
CS(=O)(=O)c1cscc1O conformer 1, 0.00 kcal/mol
C 0.9961 -0.6032 1.9024
S 1.2906 -0.6494 0.1635
O 0.9909 -1.9895 -0.2812
O 2.5743 -0.0743 -0.0872
C 0.0536 0.3732 -0.5055
C 0.2189 1.7145 -0.7280
S -1.2003 2.4063 -1.3474
C -2.0396 0.9126 -1.3312
C -1.2502 -0.1003 -0.8624
O -1.6642 -1.3774 -0.7492
H 1.1546 0.4106 2.2579
H 1.7155 -1.2866 2.3486
H -0.0203 -0.9369 2.0953
H 1.1102 2.2952 -0.5613
H -3.0540 0.8377 -1.6808
H -0.8762 -1.9324 -0.6335

16
CS(=O)(=O)c1cscc1O conformer 2, 5.23 kcal/mol
C 1.9809 -0.9011 -0.5420
S 0.7086 -0.0674 -1.4327
O -0.0080 -1.0400 -2.1983
O 1.2799 1.0803 -2.0741
C -0.3401 0.5388 -0.1638
C -0.5906 1.8749 -0.0271
S -1.7061 2.1784 1.2192
C -1.8485 0.5104 1.5972
C -1.0657 -0.2512 0.7773
O -0.9099 -1.5990 0.8003
H 2.4941 -0.1836 0.0915
H 2.6565 -1.3037 -1.2936
H 1.5279 -1.7007 0.0374
H -0.1689 2.6665 -0.6226
H -2.4888 0.1772 2.3967
H -1.5212 -1.9798 1.4346

### CSc1cscc1-c1ccccc1

| conformer | shape | ΔE (kcal/mol) |
| --- | --- | --- |
| 1 | C1-S2-C3-C4 119°; C6-C7-C8-C9 -49° | 0.00 |
| 2 | C1-S2-C3-C4 -81°; C6-C7-C8-C9 -46° | 1.93 |

### CSc1cscc1N(C)C

| conformer | shape | ΔE (kcal/mol) |
| --- | --- | --- |
| 1 | C1-S2-C3-C4 118°; C6-C7-N8-C9 116° | 0.00 |
| 2 | C1-S2-C3-C4 76°; C6-C7-N8-C9 10° | 2.05 |
| 3 | C1-S2-C3-C4 -82°; C6-C7-N8-C9 117° | 4.51 |
| 4 | C1-S2-C3-C4 110°; C6-C7-N8-C9 146° | 5.62 |